**Tautomeric equilibria (calculated, gas phase, 298.15 K, ±1.5 kJ/mol)**

tautomer A,tautomer B,ΔH (A to B) (kJ/mol),ΔG (A to B) (kJ/mol),B at equilibrium (%)
O=NCOC1CCC1,ON=COC1CCC1,-86,-86,>99